**Computed conformers (gas phase, atoms numbered as in the SMILES, hydrogens last, machine-learned potential, ±0.4 kJ/mol)**

C#CCC(=O)Cc1ccco1:

{"conformer": "1", "shape": "C2-C3-C4-O5 -128°; C3-C4-C6-C7 49°; C4-C6-C7-C8 -113°", "delta_e_kj_per_mol": 0.0}
{"conformer": "2", "shape": "C2-C3-C4-O5 124°; C3-C4-C6-C7 -67°; C4-C6-C7-C8 -91°", "delta_e_kj_per_mol": 3.1}
{"conformer": "3", "shape": "C2-C3-C4-O5 124°; C3-C4-C6-C7 -60°; C4-C6-C7-C8 -85°", "delta_e_kj_per_mol": 3.2}
{"conformer": "4", "shape": "C2-C3-C4-O5 4°; C3-C4-C6-C7 -36°; C4-C6-C7-C8 -90°", "delta_e_kj_per_mol": 5.9}
{"conformer": "5", "shape": "C2-C3-C4-O5 -103°; C3-C4-C6-C7 -45°; C4-C6-C7-C8 103°", "delta_e_kj_per_mol": 6.7}

C#CCCC(=O)C(=O)OC:

{"conformer": "1", "shape": "C2-C3-C4-C5 180°; C3-C4-C5-O6 0°; C4-C5-C7-O8 0°; C5-C7-O9-C10 -180°", "delta_e_kj_per_mol": 0.0}
{"conformer": "2", "shape": "C2-C3-C4-C5 71°; C3-C4-C5-O6 11°; C4-C5-C7-O8 -5°; C5-C7-O9-C10 179°", "delta_e_kj_per_mol": 2.5}
{"conformer": "3", "shape": "C2-C3-C4-C5 -52°; C3-C4-C5-O6 126°; C4-C5-C7-O8 -19°; C5-C7-O9-C10 179°", "delta_e_kj_per_mol": 4.0}
{"conformer": "4", "shape": "C2-C3-C4-C5 -179°; C3-C4-C5-O6 101°; C4-C5-C7-O8 3°; C5-C7-O9-C10 -180°", "delta_e_kj_per_mol": 5.8}

C#CCCC(=O)C(C)C:

{"conformer": "1", "shape": "C2-C3-C4-C5 -179°; C3-C4-C5-O6 -7°; C4-C5-C7-C8 152°", "delta_e_kj_per_mol": 0.0}
{"conformer": "2", "shape": "C2-C3-C4-C5 71°; C3-C4-C5-O6 34°; C4-C5-C7-C8 -157°", "delta_e_kj_per_mol": 1.5}
{"conformer": "3", "shape": "C2-C3-C4-C5 65°; C3-C4-C5-O6 58°; C4-C5-C7-C8 167°", "delta_e_kj_per_mol": 3.1}
{"conformer": "4", "shape": "C2-C3-C4-C5 179°; C3-C4-C5-O6 8°; C4-C5-C7-C8 83°", "delta_e_kj_per_mol": 3.5}
{"conformer": "5", "shape": "C2-C3-C4-C5 -70°; C3-C4-C5-O6 -31°; C4-C5-C7-C8 49°", "delta_e_kj_per_mol": 5.3}

C#CCCC(=O)Cl:

{"conformer": "1", "shape": "C2-C3-C4-C5 180°; C3-C4-C5-O6 0°", "delta_e_kj_per_mol": 0.0}
{"conformer": "2", "shape": "C2-C3-C4-C5 71°; C3-C4-C5-O6 10°", "delta_e_kj_per_mol": 2.7}
{"conformer": "3", "shape": "C2-C3-C4-C5 -59°; C3-C4-C5-O6 121°", "delta_e_kj_per_mol": 4.2}
{"conformer": "4", "shape": "C2-C3-C4-C5 -180°; C3-C4-C5-O6 109°", "delta_e_kj_per_mol": 4.8}